Conformers, calculated (isolated molecules, atoms numbered as in the SMILES, hydrogens last, ±0.1 kcal/mol)

FC(F)CC(=S)OCCc1ccccc1:

conformer: shape, relative energy (kcal/mol)
1: F1-C2-C4-C5 -65°; C2-C4-C5-S6 -56°; C4-C5-O7-C8 -178°; C5-O7-C8-C9 87°; O7-C8-C9-C10 62°, 0.00
2: F1-C2-C4-C5 64°; C2-C4-C5-S6 66°; C4-C5-O7-C8 -179°; C5-O7-C8-C9 178°; O7-C8-C9-C10 -63°, 0.12
3: F1-C2-C4-C5 -62°; C2-C4-C5-S6 125°; C4-C5-O7-C8 177°; C5-O7-C8-C9 -85°; O7-C8-C9-C10 179°, 0.64
4: F1-C2-C4-C5 -177°; C2-C4-C5-S6 63°; C4-C5-O7-C8 179°; C5-O7-C8-C9 83°; O7-C8-C9-C10 56°, 0.68
5: F1-C2-C4-C5 63°; C2-C4-C5-S6 -129°; C4-C5-O7-C8 179°; C5-O7-C8-C9 -85°; O7-C8-C9-C10 178°, 0.76

FC(F)COC(=S)Cc1ccc(C(F)(F)F)cc1:

1: F1-C2-C4-O5 -175°; C2-C4-O5-C6 177°; C4-O5-C6-S7 1°; O5-C6-C8-C9 75°; C6-C8-C9-C10 81°, 0.00
2: F1-C2-C4-O5 67°; C2-C4-O5-C6 177°; C4-O5-C6-S7 1°; O5-C6-C8-C9 70°; C6-C8-C9-C10 78°, 0.01
3: F1-C2-C4-O5 179°; C2-C4-O5-C6 85°; C4-O5-C6-S7 2°; O5-C6-C8-C9 84°; C6-C8-C9-C10 -83°, 0.05
4: F1-C2-C4-O5 -66°; C2-C4-O5-C6 179°; C4-O5-C6-S7 3°; O5-C6-C8-C9 80°; C6-C8-C9-C10 94°, 0.07
5: F1-C2-C4-O5 177°; C2-C4-O5-C6 -180°; C4-O5-C6-S7 4°; O5-C6-C8-C9 85°; C6-C8-C9-C10 -79°, 0.14

FCC(=S)OCS:

1: F1-C2-C3-S4 3°; C2-C3-O5-C6 -177°; C3-O5-C6-S7 81°; O5-C6-S7-H12 -82°, 0.00
2: F1-C2-C3-S4 154°; C2-C3-O5-C6 -178°; C3-O5-C6-S7 82°; O5-C6-S7-H12 -82°, 0.04
3: F1-C2-C3-S4 165°; C2-C3-O5-C6 -177°; C3-O5-C6-S7 78°; O5-C6-S7-H12 82°, 0.86
4: F1-C2-C3-S4 -2°; C2-C3-O5-C6 178°; C3-O5-C6-S7 -77°; O5-C6-S7-H12 -84°, 0.98
5: F1-C2-C3-S4 1°; C2-C3-O5-C6 180°; C3-O5-C6-S7 176°; O5-C6-S7-H12 75°, 1.95